## Reaction thermochemistry (calculated, gas phase, 298.15 K, machine-learned potential, ±0.8 kcal/mol)

reaction: ΔH (kcal/mol)
C=C(C)c1ccnc(CF)n1 + BrBr → CC(Br)(CBr)c1ccnc(CF)n1: -25.5
C=C(C)c1ccnc(CF)n1 + ClCl → C=C(C)c1cc(Cl)nc(CF)n1 + Cl: -30.7
C=C(C)c1ccnc(CF)n1 + O → CC(CO)c1ccnc(CF)n1: -8.5
C=C(C)c1ccnc(CF)n1 + Cl → CC(C)(Cl)c1ccnc(CF)n1: -15.1
C=C(C)c1ccnc(CF)n1 + [H][H] → CC(C)c1ccnc(CF)n1: -27.9
C=C(C)c1ccnc(CF)n1 + Cl → CC(CCl)c1ccnc(CF)n1: -12.6
C=C(C)c1ccnc(CF)n1 + Br → CC(C)(Br)c1ccnc(CF)n1: -15.6
C=C(C)c1ccnc(CF)n1 + ClCl → C=C(C)c1nc(CF)ncc1Cl + Cl: -24.8
C=C(C)c1nccc(-c2ccncc2)n1 + BrBr → CC(Br)(CBr)c1nccc(-c2ccncc2)n1: -26.3
C=C(C)c1nccc(-c2ccncc2)n1 + [H][H] → CC(C)c1nccc(-c2ccncc2)n1: -27.1
C=C(C)c1nccc(-c2ccncc2)n1 + ClCl → C=C(C)c1nc(Cl)cc(-c2ccncc2)n1 + Cl: -31.0
C=C(C)c1nccc(-c2ccncc2)n1 + Br → CC(CBr)c1nccc(-c2ccncc2)n1: -14.3
C=C(C)c1nccc(-c2ccncc2)n1 + O[N+](=O)[O-] → C=C(C)c1nccc(-c2ccnc([N+](=O)[O-])c2)n1 + O: -28.6
C=C(C)c1nccc(-c2ccncc2)n1 + O[N+](=O)[O-] → C=C(C)c1ncc([N+](=O)[O-])c(-c2ccncc2)n1 + O: -21.8
C=C(C)c1nccc(-c2ccncc2)n1 + O → CC(CO)c1nccc(-c2ccncc2)n1: -7.3
C=C(C)c1nccc(-c2ccncc2)n1 + Br → CC(C)(Br)c1nccc(-c2ccncc2)n1: -15.4